Calculated positions (bohr) and forces (hartree/bohr, ±0.00018), a distorted molecule. Atoms in the order of the SMILES, hydrogens last

NC(=O)C[SiH2]CC(=O)O

Energy above the relaxed shape: 0.0067 hartree

{"atoms": ["N", "C", "O", "C", "Si", "C", "C", "O", "O", "H", "H", "H", "H", "H", "H", "H", "H", "H"],
 "positions": [[-1.189, -0.41, 4.046], [-1.443, -2.588, 2.715], [-1.099, -4.667, 3.643], [-2.133, -2.248, -0.035], [0.727, -1.865, -2.084], [2.519, 1.064, -1.079], [0.872, 3.336, -1.185], [-0.675, 3.927, 0.396], [1.19, 4.685, -3.313], [-1.312, 1.464, 3.117], [-0.642, -0.546, 5.856], [-3.347, -0.603, -0.302], [-3.149, -3.931, -0.638], [-0.06, -1.56, -4.741], [2.456, -4.031, -1.84], [4.168, 1.304, -2.283], [3.11, 0.771, 0.871], [-0.006, 6.063, -3.232]],
 "forces": [[-0.0045, 0.0546, -0.0282], [-0.0002, 0.0022, 0.0], [0.0002, -0.0005, 0.0002], [0.0006, 0.0004, -0.0003], [-0.0005, -0.0006, 0.0005], [0.0001, 0.0007, -0.0001], [0.0022, -0.0013, -0.0015], [-0.0016, 0.0011, 0.0009], [-0.0009, 0.0004, 0.0014], [0.0047, -0.0567, 0.0271], [0.0002, 0.0006, 0.0007], [-0.0001, -0.0001, 0.0], [-0.0003, -0.0003, -0.0003], [0.0, 0.0, -0.0002], [0.0001, 0.0001, 0.0], [-0.0003, 0.0, 0.0001], [-0.0001, -0.0001, -0.0001], [0.0003, -0.0003, -0.0003]]}